Computed reaction energies (isolated molecules, 298.15 K, ±3 kJ/mol)

| reaction | ΔH (kJ/mol) | ΔG (kJ/mol) |
| --- | --- | --- |
| CCc1ccc(C(C)=O)nc1 + hydrogen cyanide, C#N -> CCc1ccc(C(C)(O)C#N)nc1 | -42.1 | 7.5 |
| CCc1ccc(C(C)=O)nc1 + hydroxylamine, NO -> CCc1ccc(C(C)=NO)nc1 + water, O | -44.5 | -38.2 |
| CCc1ccc(C(C)=O)nc1 + methanol, CO -> CCc1ccc(C(C)(O)OC)nc1 | -37.5 | 19.5 |
| CCc1ccc(C(C)=O)nc1 + methane, C -> ethane, CC + CC(=O)c1ccc(C)cn1 | 11.1 | 5.7 |
| CCc1ccc(C(C)=O)nc1 + methane, C -> ethane, CC + CCc1ccc(C=O)nc1 | 41.1 | 38.7 |
| CCc1ccc(C(C)=O)nc1 + nitric acid, O[N+](=O)[O-] -> CCc1cnc(C(C)=O)c([N+](=O)[O-])c1 + water, O | -90.3 | -84.0 |
| CCc1ccc(C(C)=O)nc1 + hydrogen, [H][H] -> CCc1ccc(C(C)O)nc1 | -58.5 | -19.9 |
| CCc1ccc(C(C)=O)nc1 + chlorine, ClCl -> CC(=O)c1ccc(CCCl)cn1 + hydrogen chloride, Cl | -117.3 | -115.0 |
| CCc1ccc(C(C)C)cn1 + chlorine, ClCl -> CCc1ncc(C(C)C)cc1Cl + hydrogen chloride, Cl | -122.3 | -119.3 |
| CCc1ccc(C(C)C)cn1 + nitric acid, O[N+](=O)[O-] -> CCc1ncc(C(C)C)cc1[N+](=O)[O-] + water, O | -114.6 | -106.9 |
| CCc1ccc(C(C)C)cn1 + chlorine, ClCl -> CCc1ccc(C(C)(C)Cl)cn1 + hydrogen chloride, Cl | -129.4 | -124.4 |
| CCc1ccc(C(C)C)cn1 + chlorine, ClCl -> CC(C)c1ccc(CCCl)nc1 + hydrogen chloride, Cl | -122.7 | -118.9 |
| CCc1ccc(C(C)C)cn1 + nitric acid, O[N+](=O)[O-] -> CCc1ccc(C(C)C)c([N+](=O)[O-])n1 + water, O | -117.7 | -111.8 |
| CCc1ccc(C(C)C)cn1 + chlorine, ClCl -> CCc1ccc(C(C)C)c(Cl)n1 + hydrogen chloride, Cl | -130.7 | -126.9 |
| CCc1ccc(C(C)C)cn1 + methane, C -> ethane, CC + CCc1ccc(CC)nc1 | 16.5 | 11.2 |
| CCc1ccc(C(F)(F)F)cn1 + nitric acid, O[N+](=O)[O-] -> CCc1ccc(C(F)(F)F)c([N+](=O)[O-])n1 + water, O | -94.8 | -88.8 |
| CCc1ccc(C(F)(F)F)cn1 + methane, C -> CCc1ccc(C)cn1 + fluoroform, FC(F)F | 19.0 | 8.9 |
| CCc1ccc(C(F)(F)F)cn1 + nitric acid, O[N+](=O)[O-] -> CCc1cc([N+](=O)[O-])c(C(F)(F)F)cn1 + water, O | -87.6 | -80.6 |
| CCc1ccc(C(F)(F)F)cn1 + chlorine, ClCl -> FC(F)(F)c1ccc(CCCl)nc1 + hydrogen chloride, Cl | -120.7 | -116.6 |
| CCc1ccc(C(F)(F)F)cn1 + chlorine, ClCl -> CCc1ncc(C(F)(F)F)cc1Cl + hydrogen chloride, Cl | -116.6 | -113.4 |
| CCc1ccc(C(F)(F)F)cn1 + chlorine, ClCl -> CC(Cl)c1ccc(C(F)(F)F)cn1 + hydrogen chloride, Cl | -122.9 | -119.1 |
| CCc1ccc(C(F)(F)F)cn1 + chlorine, ClCl -> CCc1cc(Cl)c(C(F)(F)F)cn1 + hydrogen chloride, Cl | -111.1 | -107.8 |
| CCc1ccc(C(F)(F)F)nc1 + chlorine, ClCl -> CCc1cnc(C(F)(F)F)cc1Cl + hydrogen chloride, Cl | -122.1 | -118.2 |
| CCc1ccc(C(F)(F)F)nc1 + nitric acid, O[N+](=O)[O-] -> CCc1cnc(C(F)(F)F)cc1[N+](=O)[O-] + water, O | -104.1 | -95.9 |
| CCc1ccc(C(F)(F)F)nc1 + chlorine, ClCl -> CC(Cl)c1ccc(C(F)(F)F)nc1 + hydrogen chloride, Cl | -121.6 | -117.8 |
| CCc1ccc(C(F)(F)F)nc1 + nitric acid, O[N+](=O)[O-] -> CCc1ccc(C(F)(F)F)nc1[N+](=O)[O-] + water, O | -107.8 | -100.6 |
| CCc1ccc(C(F)(F)F)nc1 + chlorine, ClCl -> FC(F)(F)c1ccc(CCCl)cn1 + hydrogen chloride, Cl | -116.2 | -113.7 |
| CCc1ccc(C(F)(F)F)nc1 + chlorine, ClCl -> CCc1ccc(C(F)(F)F)nc1Cl + hydrogen chloride, Cl | -127.5 | -123.3 |
| CCc1ccc(C)cn1 + chlorine, ClCl -> CCc1ncc(C)cc1Cl + hydrogen chloride, Cl | -121.8 | -119.0 |
| CCc1ccc(C)cn1 + chlorine, ClCl -> Cc1ccc(CCCl)nc1 + hydrogen chloride, Cl | -122.8 | -119.6 |
| CCc1ccc(C)cn1 + nitric acid, O[N+](=O)[O-] -> CCc1ncc(C)cc1[N+](=O)[O-] + water, O | -113.8 | -106.4 |
| CCc1ccc(C)cn1 + chlorine, ClCl -> CCc1ccc(CCl)cn1 + hydrogen chloride, Cl | -112.9 | -109.2 |
| CCc1ccc(C)cn1 + chlorine, ClCl -> CCc1ccc(C)c(Cl)n1 + hydrogen chloride, Cl | -134.5 | -129.5 |
| CCc1ccc(C)cn1 + nitric acid, O[N+](=O)[O-] -> CCc1cc([N+](=O)[O-])c(C)cn1 + water, O | -115.6 | -106.4 |
| CCc1ccc(C2CC2)cn1 + chlorine, ClCl -> CCc1cc(Cl)c(C2CC2)cn1 + hydrogen chloride, Cl | -124.4 | -122.2 |
| CCc1ccc(C2CC2)cn1 + chlorine, ClCl -> CCc1ccc(C2CC2)c(Cl)n1 + hydrogen chloride, Cl | -131.2 | -128.9 |
| CCc1ccc(C2CC2)cn1 + hydrogen, [H][H] -> CCc1ccc(C(C)C)cn1 | -155.3 | -122.3 |
| CCc1ccc(C2CC2)cn1 + nitric acid, O[N+](=O)[O-] -> CCc1cc([N+](=O)[O-])c(C2CC2)cn1 + water, O | -112.9 | -106.8 |
| CCc1ccc(C2CC2)cn1 + nitric acid, O[N+](=O)[O-] -> CCc1ncc(C2CC2)cc1[N+](=O)[O-] + water, O | -116.3 | -108.5 |
| CCc1ccc(C2CC2)cn1 + chlorine, ClCl -> CCc1ccc(C2CC2Cl)cn1 + hydrogen chloride, Cl | -118.3 | -116.1 |
| CCc1ccc(C2CC2)cn1 + chlorine, ClCl -> ClCCc1ccc(C2CC2)cn1 + hydrogen chloride, Cl | -122.8 | -119.0 |
| CCc1ccc(C2CC2)nc1 + hydrogen, [H][H] -> CCc1ccc(C(C)C)nc1 | -148.8 | -116.1 |
| CCc1ccc(C2CC2)nc1 + nitric acid, O[N+](=O)[O-] -> CCc1cnc(C2CC2)c([N+](=O)[O-])c1 + water, O | -110.0 | -103.8 |
| CCc1ccc(C2CC2)nc1 + methane, C -> ethane, CC + Cc1ccc(C2CC2)nc1 | 11.0 | 5.6 |
| CCc1ccc(C2CC2)nc1 + nitric acid, O[N+](=O)[O-] -> CCc1cnc(C2CC2)cc1[N+](=O)[O-] + water, O | -111.9 | -103.3 |
| CCc1ccc(C2CC2)nc1 + chlorine, ClCl -> CC(Cl)c1ccc(C2CC2)nc1 + hydrogen chloride, Cl | -119.0 | -114.9 |
| CCc1ccc(C2CC2)nc1 + chlorine, ClCl -> CCc1ccc(C2(Cl)CC2)nc1 + hydrogen chloride, Cl | -119.1 | -115.4 |
| CCc1ccc(C2CC2)nc1 + chlorine, ClCl -> CCc1ccc(C2CC2)nc1Cl + hydrogen chloride, Cl | -133.5 | -129.4 |
| CCc1ccc(C2CC2)nc1 + hydrogen, [H][H] -> CCCc1ccc(CC)cn1 | -143.1 | -111.0 |